Reaction thermochemistry (computed, isolated molecules, 298.15 K, ±0.04 eV)

reaction: type, ΔH (eV)
NCC(=O)O + Nc1cccc(S)c1 -> NCC(=O)Nc1cccc(S)c1 + O: reverse of the hydrolysis of the C(=O)-N bond, -0.189
NCC(=O)Nc1cc(S)cc(Cl)c1 + Cl -> NCC(=O)Nc1cccc(S)c1 + ClCl: reverse of the chlorination of the aromatic ring, 1.265
NCC(=O)Nc1cccc(S)c1[N+](=O)[O-] + O -> NCC(=O)Nc1cccc(S)c1 + O[N+](=O)[O-]: reverse of the nitration of the aromatic ring with nitric acid, 1.100
CC(=O)Nc1cccc(S)c1 + CN -> NCC(=O)Nc1cccc(S)c1 + C: reverse of the exchange of groups with methane, -0.312
CC(=O)c1nnncc1C(C)c1ccnnc1Cl + Cl -> CC(=O)c1nnncc1C(C)c1ccnnc1 + ClCl: reverse of the chlorination of the aromatic ring, 1.311
CC=O + Cc1nnncc1C(C)c1ccnnc1 -> CC(=O)c1nnncc1C(C)c1ccnnc1 + C: reverse of the exchange of groups with methane, -0.244
CC(O)c1nnncc1C(C)c1ccnnc1 -> CC(=O)c1nnncc1C(C)c1ccnnc1 + [H][H]: reverse of the hydrogenation of the C=O bond, 0.694
CC(=O)c1nnncc1C(CCl)c1ccnnc1 + Cl -> CC(=O)c1nnncc1C(C)c1ccnnc1 + ClCl: reverse of the chlorination of a saturated carbon, 1.164